Tautomers (calculated, gas phase, 298.15 K, machine-learned potential, ±0.4 kcal/mol)

tautomer A: tautomer B, ΔH (A to B) (kcal/mol), ΔG (A to B) (kcal/mol)
- C=C(O)NCC(C)OO: CC(=O)NCC(C)OO, -29.1, -29.9
- CC(O)=NCC(C)OO: CC(=O)NCC(C)OO, -16.5, -16.5
- C=C(O)OCC(C)F: CC(=O)OCC(C)F, -26.5, -26.8
- C=C(O)OCC(C)O: CC(=O)OCC(C)O, -26.4, -27.3
- C=C(O)OCC(C)S: CC(=O)OCC(C)S, -26.0, -26.5
- CC(Br)C=[N+]([O-])O: CC(Br)C[N+](=O)[O-], -11.6, -11.4
- CC(C#N)CC(=N)O: CC(C#N)CC(N)=O, -12.9, -13.4
- CC(C#N)C=C(N)O: CC(C#N)CC(N)=O, -23.1, -23.7
- CC(C)=C(O)N=[N+]=[N-]: CC(C)C(=O)N=[N+]=[N-], -19.7, -18.7
- CC(CC(C)C)=C(O)O: CC(C)CC(C)C(=O)O, -24.6, -24.0